Computed enthalpies of isomers (gas phase, 298.15 K):

**C11H13BrF3O2P (±0.012 eV)**

isomer	enthalpy above the lowest of these (eV)
C#CCOC(=O)[C@H]1CC[C@@]1([P@](C)CBr)C(F)(F)F	0.103
C#CCOC(=O)[C@H]1CC[C@]1([P@@](C)CBr)C(F)(F)F	0.093
C#CCOC(=O)[C@H]1CC[C@@]1([P@@](C)CBr)C(F)(F)F	0.087
C#CCOC(=O)[C@H]1CC[C@]1([P@](C)CBr)C(F)(F)F	0.000

**C15H26F4OSi (±0.013 eV)**

isomer	enthalpy above the lowest of these (eV)
C[Si](C)(CF)[C@H]1CC[C@@H](CCC2CC2)[C@@H](OC(F)(F)F)C1	0.074
C[Si](C)(CF)[C@H]1CC[C@@H](CCC2CC2)[C@H](OC(F)(F)F)C1	0.064
C[Si](C)(CF)[C@H]1CC[C@H](CCC2CC2)[C@H](OC(F)(F)F)C1	0.031
C[Si](C)(CF)[C@H]1CC[C@H](CCC2CC2)[C@@H](OC(F)(F)F)C1	0.000

**C10H15N3O3S (±0.012 eV)**

isomer	enthalpy above the lowest of these (eV)
CCO[C@]1(C#N)CCC[C@@H](S(N)(=O)=O)[C@@H]1C#N	0.054
CCO[C@]1(C#N)CCC[C@H](S(N)(=O)=O)[C@H]1C#N	0.047
CCO[C@]1(C#N)CCC[C@H](S(N)(=O)=O)[C@@H]1C#N	0.000

**C6H6F3N (±0.009 eV)**

isomer	enthalpy above the lowest of these (eV)
N#CCC/C=C\C(F)(F)F	0.062
N#CCC/C=C/C(F)(F)F	0.000

**C9H13FN2O (±0.02 eV)**

isomer	enthalpy above the lowest of these (eV)
CC(C)c1c(F)cc(/C=N/O)n1C	2.057
CC(C)n1cc(N)c2c1C[C@H](F)O2	1.029
CC(C)(C)Nc1ncc(F)cc1O	0.000

**C9H9F2N7O (±0.013 eV)**

isomer	enthalpy above the lowest of these (eV)
Nc1cnc(/N=C\c2cnn[nH]2)c(N(O)C(F)F)c1	0.069
Nc1cnc(/N=C/c2cnn[nH]2)c(N(O)C(F)F)c1	0.000

**C9H19N (±0.009 eV)**

isomer	enthalpy above the lowest of these (eV)
CC(C)[C@H]1CCC[C@H]1CN	0.073
CC(C)[C@H]1CCC[C@@H]1CN	0.000

**C9H11NOS (±0.02 eV)**

isomer	enthalpy above the lowest of these (eV)
CS/C=C\[C@H](O)c1ccncc1	1.407
NCCC(=S)Oc1ccccc1	1.083
N[C@H]1CC[C@H](c2cccs2)C1=O	0.706
CC(=O)N/C(C)=C\c1cccs1	0.481
O=C(Cc1ccccc1)NCS	0.000